Bond dissociation enthalpies of CN(C)C1=NCCO1 (calculated, gas phase, 298.15 K, machine-learned potential, ±0.02 eV)

| bond | radicals formed | bond dissociation enthalpy (eV) |
| --- | --- | --- |
| C-N | [CH3] + C[N]C1=NCCO1 | 3.433 |
| C-N | C[N]C + [C]1=NCCO1 | 4.586 |
| C-H | [CH2]N(C)C1=NCCO1 + [H] | 4.055 |
| C-H | CN(C)C1=N[CH]CO1 + [H] | 3.826 |
| C-H | CN(C)C1=NC[CH]O1 + [H] | 4.134 |